Calculated bonds broken and formed (isolated molecules, 298.15 K, bond dissociation enthalpies in kcal/mol, ±0.6 kcal/mol)

C=COC(C)C=Cc1ccc(C#N)cc1 + Cl -> CC(Cl)C=Cc1ccc(C#N)cc1 + C=CO
Broken: C-O in C=COC(C)C=Cc1ccc(C#N)cc1 46.0, Cl-H in Cl 103.0
Formed: C-Cl in CC(Cl)C=Cc1ccc(C#N)cc1 64.5, O-H in C=CO 85.5
ΔH = 149.0 - 150.0 = -1.0 kcal/mol